**Calculated bonds broken and formed (gas phase, 298.15 K, bond dissociation enthalpies in kcal/mol, ±0.5 kcal/mol)**

N#CCNS(=O)(=O)c1cccc(CO)c1 + S → N#CCNS(=O)(=O)c1cccc(S)c1 + CO; broken C-C in N#CCNS(=O)(=O)c1cccc(CO)c1 101.5, S-H in S 90.9; formed C-S in N#CCNS(=O)(=O)c1cccc(S)c1 87.9, C-H in CO 96.0; ΔH 192.4 - 183.9 = 8.5 kcal/mol

O=C(NCF)OCCO + N → NO + CCOC(=O)NCF; broken O-C in O=C(NCF)OCCO 96.0, N-H in N 107.2; formed O-N in NO 63.6, C-H in CCOC(=O)NCF 104.0; ΔH 203.2 - 167.6 = 35.6 kcal/mol

C=CN(CCO)C(=O)O + S → O=C(O)S + C=CNCCO; broken C-N in C=CN(CCO)C(=O)O 85.4, S-H in S 90.9; formed C-S in O=C(O)S 78.1, N-H in C=CNCCO 85.4; ΔH 176.3 - 163.5 = 12.8 kcal/mol

CN(C)c1ccns1 + N → CN(C)N + c1cnsc1; broken N-C in CN(C)c1ccns1 100.2, N-H in N 107.2; formed N-N in CN(C)N 62.4, C-H in c1cnsc1 117.2; ΔH 207.4 - 179.6 = 27.8 kcal/mol